# Computed enthalpies of isomers (gas phase, 298.15 K)

## C7H7NS2 (±1.9 kJ/mol)

| isomer | enthalpy above the lowest of these (kJ/mol) |
| --- | --- |
| c1cc2c(cn1)CSCS2 | 3.0 |
| c1cnc2c(c1)SCSC2 | 0.0 |

## C14H17N (±1 kJ/mol)

| isomer | enthalpy above the lowest of these (kJ/mol) |
| --- | --- |
| C=C/C=C\N[C@@H](C=C)c1ccc(C)cc1 | 6.6 |
| C=C/C=C/N[C@@H](C=C)c1ccc(C)cc1 | 0.0 |

## C5H12BrN (±1.4 kJ/mol)

| isomer | enthalpy above the lowest of these (kJ/mol) |
| --- | --- |
| CC(C)CNCBr | 7.7 |
| CCC[C@@H](Br)CN | 0.0 |

## C8H15N (±0.8 kJ/mol)

| isomer | enthalpy above the lowest of these (kJ/mol) |
| --- | --- |
| CN(C)[C@@H]1[C@@H]2CCC[C@@H]21 | 6.4 |
| CN(C)[C@H]1[C@@H]2CCC[C@@H]21 | 0.0 |